## Bonds broken and formed (calculated, gas phase, 298.15 K, bond dissociation enthalpies in kcal/mol, ±0.5 kcal/mol)

NC1(C(O)Cl)CCOC1 + ClCl → Cl + NC1(C(O)(Cl)Cl)CCOC1
Broken: H-C in NC1(C(O)Cl)CCOC1 97.2, Cl-Cl in ClCl 57.8
Formed: H-Cl in Cl 103.0, C-Cl in NC1(C(O)(Cl)Cl)CCOC1 78.8
ΔH = 155.0 - 181.8 = -26.8 kcal/mol